Calculated isomers of C9H7F3N2O3 (gas phase, 298.15 K, ±0.03 eV)

| isomer | ΔH relative to the lowest isomer listed (eV) |
| --- | --- |
| O=C(NCC(F)(F)F)c1cccc([N+](=O)[O-])c1 | 0.000 |
| O=[N+]([O-])c1ccc(C/C(=N\O)C(F)(F)F)cc1 | 2.135 |
| Cc1cc(C(N)=O)c([N+](=O)[O-])c(C(F)(F)F)c1 | 0.158 |
| O=N[C@@H](Cc1ccc(C(F)(F)F)cc1)[N+](=O)[O-] | 2.846 |